**Deprotonation enthalpies of CN(C)c1cc(S)no1 (calculated, gas phase, 298.15 K, ±2 kJ/mol)**

| ion formed | atom | deprotonation enthalpy (kJ/mol) |
| --- | --- | --- |
| CN(C)c1cc([S-])no1 | S | 1412.4 |